Calculated electron affinities of radicals (isolated molecules, 298.15 K, ±0.02 eV)

| radical | anion | electron affinity (eV) |
| --- | --- | --- |
| [C]#Cc1ccc(CN)o1 | [C-]#Cc1ccc(CN)o1 | 3.066 |
| C#Cc1ccc(C[NH])o1 | C#Cc1ccc(C[NH-])o1 | 1.136 |